Enthalpies of isomers (computed, isolated molecules, 298.15 K, from a machine-learned potential, ±0.013 eV)

C18H29N5S:

isomer	enthalpy above the lowest of these (eV)
CCc1cnc(CCN2CC[C@]34CNCS[C@@H]3CCC[C@@H]4C2)nn1	0.000
CCc1cnc(CCN2CC[C@]34CNCS[C@H]3CCC[C@H]4C2)nn1	0.205
CCc1cnc(CCN2CC[C@]34CNCS[C@H]3CCC[C@@H]4C2)nn1	0.422
CCc1cnc(CCN2CC[C@]34CNCS[C@@H]3CCC[C@H]4C2)nn1	0.666

C11H16N4OS2:

isomer	enthalpy above the lowest of these (eV)
CS[C@H]1C[C@H]2NCC[C@H]2[C@H]1C(=O)Nc1ncns1	0.000
CS[C@H]1C[C@H]2NCC[C@H]2[C@@H]1C(=O)Nc1ncns1	0.081
CS[C@H]1C[C@H]2NCC[C@@H]2[C@H]1C(=O)Nc1ncns1	0.571
CS[C@H]1C[C@@H]2NCC[C@H]2[C@H]1C(=O)Nc1ncns1	0.644

C8H12F3N5O2:

isomer	enthalpy above the lowest of these (eV)
FC(F)(F)O[C@H]1NCOC[C@H]1NCn1cnnc1	0.000
FC(F)(F)O[C@H]1NCOC[C@@H]1NCn1cnnc1	0.025

C16H24NOPS2:

isomer	enthalpy above the lowest of these (eV)
C=C[C@H]1N[C@H](OCC)SC[C@@H]1Sc1cccc(P(C)C)c1	0.000
C=C[C@H]1N[C@@H](OCC)SC[C@@H]1Sc1cccc(P(C)C)c1	0.014
C=C[C@H]1N[C@H](OCC)SC[C@H]1Sc1cccc(P(C)C)c1	0.046
C=C[C@H]1N[C@@H](OCC)SC[C@H]1Sc1cccc(P(C)C)c1	0.078